Conformers, computed (isolated molecules, atoms numbered as in the SMILES, hydrogens last, ±0.4 kJ/mol)

CNc1csc(NN)c1

conformer	shape	ΔE (kJ/mol)
1	C1-N2-C3-C4 12°; S5-C6-N7-N8 160°; C6-N7-N8-H16 83°	0.00
2	C1-N2-C3-C4 13°; S5-C6-N7-N8 30°; C6-N7-N8-H16 32°	0.92
3	C1-N2-C3-C4 13°; S5-C6-N7-N8 23°; C6-N7-N8-H16 89°	5.92
4	C1-N2-C3-C4 149°; S5-C6-N7-N8 161°; C6-N7-N8-H16 -33°	7.50
5	C1-N2-C3-C4 151°; S5-C6-N7-N8 27°; C6-N7-N8-H16 33°	7.82

CNc1cscc1C

conformer	shape	ΔE (kJ/mol)
1	C1-N2-C3-C4 -14°	0.00
2	C1-N2-C3-C4 112°	11.70